Conformers (calculated, isolated molecules, atoms numbered as in the SMILES, hydrogens last, from a machine-learned potential, ±0.4 kJ/mol)

**C[C@@]1(Oc2ccc3ccc(B(O)O)cc3c2)CN1**

conformer,shape,relative energy (kJ/mol)
1,C1-C2-O3-C4 79°; C2-O3-C4-C5 -177°; C9-C10-B11-O12 -173°; C10-B11-O12-H26 2°; C10-B11-O13-H27 -180°,0.00
2,C1-C2-O3-C4 77°; C2-O3-C4-C5 -174°; C9-C10-B11-O12 0°; C10-B11-O12-H26 -180°; C10-B11-O13-H27 -180°,7.84
3,C1-C2-O3-C4 -74°; C2-O3-C4-C5 172°; C9-C10-B11-O12 28°; C10-B11-O12-H26 5°; C10-B11-O13-H27 6°,9.47
4,C1-C2-O3-C4 80°; C2-O3-C4-C5 -179°; C9-C10-B11-O12 -154°; C10-B11-O12-H26 6°; C10-B11-O13-H27 5°,13.64
5,C1-C2-O3-C4 78°; C2-O3-C4-C5 5°; C9-C10-B11-O12 180°; C10-B11-O12-H26 180°; C10-B11-O13-H27 -180°,13.66

**COC(=O)[C@@H]1CCC[C@@H](NS(=O)(=O)c2nnc(Br)s2)CC1**

conformer,shape,relative energy (kJ/mol)
1,C1-O2-C3-O4 -1°; O2-C3-C5-C6 -69°; C8-C9-N10-S11 -93°; C9-N10-S11-O12 -179°; N10-S11-C14-N15 -24°,0.00
2,C1-O2-C3-O4 2°; O2-C3-C5-C6 -151°; C8-C9-N10-S11 -96°; C9-N10-S11-O12 -178°; N10-S11-C14-N15 -26°,1.06
3,C1-O2-C3-O4 -1°; O2-C3-C5-C6 -78°; C8-C9-N10-S11 -128°; C9-N10-S11-O12 -44°; N10-S11-C14-N15 27°,4.05
4,C1-O2-C3-O4 0°; O2-C3-C5-C6 67°; C8-C9-N10-S11 -134°; C9-N10-S11-O12 -46°; N10-S11-C14-N15 27°,6.82
5,C1-O2-C3-O4 0°; O2-C3-C5-C6 79°; C8-C9-N10-S11 -152°; C9-N10-S11-O12 37°; N10-S11-C14-N15 -46°,7.65

**COC(=O)[C@@H]1CCC[C@H](NS(=O)(=O)c2nnc(Br)s2)CC1**

conformer,shape,relative energy (kJ/mol)
1,C1-O2-C3-O4 -1°; O2-C3-C5-C6 -86°; C8-C9-N10-S11 140°; C9-N10-S11-O12 47°; N10-S11-C14-N15 -24°,0.00
2,C1-O2-C3-O4 -1°; O2-C3-C5-C6 -87°; C8-C9-N10-S11 143°; C9-N10-S11-O12 -178°; N10-S11-C14-N15 -26°,2.01
3,C1-O2-C3-O4 0°; O2-C3-C5-C6 -54°; C8-C9-N10-S11 85°; C9-N10-S11-O12 39°; N10-S11-C14-N15 -49°,3.83
4,C1-O2-C3-O4 1°; O2-C3-C5-C6 61°; C8-C9-N10-S11 95°; C9-N10-S11-O12 178°; N10-S11-C14-N15 26°,6.23
5,C1-O2-C3-O4 0°; O2-C3-C5-C6 77°; C8-C9-N10-S11 76°; C9-N10-S11-O12 168°; N10-S11-C14-N15 -43°,6.44

**C=C[C@@H](C#CC)N/C=C/CC**

conformer,shape,relative energy (kJ/mol)
1,C1-C2-C3-C4 -2°; C2-C3-N7-C8 170°; C3-N7-C8-C9 -12°; C8-C9-C10-C11 115°,0.00
2,C1-C2-C3-C4 0°; C2-C3-N7-C8 170°; C3-N7-C8-C9 141°; C8-C9-C10-C11 120°,1.63
3,C1-C2-C3-C4 -139°; C2-C3-N7-C8 171°; C3-N7-C8-C9 -13°; C8-C9-C10-C11 -120°,3.44
4,C1-C2-C3-C4 2°; C2-C3-N7-C8 -68°; C3-N7-C8-C9 -142°; C8-C9-C10-C11 115°,4.05
5,C1-C2-C3-C4 111°; C2-C3-N7-C8 84°; C3-N7-C8-C9 -15°; C8-C9-C10-C11 115°,4.35

**C=C[C@@H](C#CC)N/C=C\CC**

conformer,shape,relative energy (kJ/mol)
1,C1-C2-C3-C4 0°; C2-C3-N7-C8 170°; C3-N7-C8-C9 145°; C8-C9-C10-C11 97°,0.00
2,C1-C2-C3-C4 2°; C2-C3-N7-C8 -67°; C3-N7-C8-C9 -144°; C8-C9-C10-C11 -86°,2.10
3,C1-C2-C3-C4 2°; C2-C3-N7-C8 -67°; C3-N7-C8-C9 -144°; C8-C9-C10-C11 118°,2.53
4,C1-C2-C3-C4 -137°; C2-C3-N7-C8 167°; C3-N7-C8-C9 142°; C8-C9-C10-C11 86°,3.23
5,C1-C2-C3-C4 120°; C2-C3-N7-C8 73°; C3-N7-C8-C9 150°; C8-C9-C10-C11 -110°,5.21

**CO[C@@H]1C[C@@H]2CCO[C@@H]2C1**

conformer,shape,relative energy (kJ/mol)
1,C1-O2-C3-C4 -78°,0.00
2,C1-O2-C3-C4 -176°,1.39
3,C1-O2-C3-C4 71°,8.26
4,C1-O2-C3-C4 64°,10.23